## Computed geometry and vibrations (isolated molecules, Å, at the energy minimum)

### CC(C)(C)[C@@H]1CC[C@H]1OC(F)(F)F, C9H15F3O

Vibrational wavenumbers, cm⁻¹: 21, 32, 57, 126, 147, 162, 225, 230, 261, 277, 286, 314, 351, 361, 386, 430, 462, 501, 525, 564, 631, 659, 680, 766, 810, 853, 900, 942, 948, 952, 956, 960, 1003, 1018, 1053, 1073, 1112, 1119, 1144, 1184, 1215, 1228, 1248, 1255, 1263, 1275, 1288, 1294, 1310, 1321, 1380, 1402, 1405, 1427, 1434, 1486, 1489, 1490, 1492, 1510, 1513, 1516, 1524, 3023, 3027, 3032, 3039, 3079, 3082, 3092, 3100, 3102, 3104, 3107, 3109, 3112, 3138, 3152
Zero-point energy: 146.6 kcal/mol
Entropy at 298.15 K (vibrations below 60 cm^-1 counted as 60): 480.3 J/(mol K)
Rotational constants (GHz): 1.378, 0.471, 0.412

28
CC(C)(C)[C@@H]1CC[C@H]1OC(F)(F)F
C 0.53 0.12 2.10
H -2.13 -0.56 2.15
H 0.86 -0.45 2.96
C -0.70 0.08 -0.06
H -0.10 0.94 2.45
H 0.98 -2.50 1.54
F 1.99 3.74 -0.99
C 1.76 2.50 -1.36
C 0.29 0.71 -1.04
F 1.57 2.48 -2.68
H -2.03 -1.99 1.13
C -0.23 -0.77 1.12
O 0.71 2.03 -0.67
H 1.17 0.08 -1.20
H -0.39 0.30 -3.15
C -1.46 -1.35 1.81
C 0.68 -1.91 0.67
C -0.75 0.56 -2.16
F 2.88 1.79 -1.13
H -2.50 -0.57 -1.27
H 1.59 -1.55 0.19
H -1.03 -1.52 -1.53
H -1.36 1.45 -2.21
H 0.17 -2.59 -0.02
C -1.41 -0.53 -1.29
H 1.42 0.56 1.63
H -1.33 0.90 0.32
H -1.17 -1.95 2.67

### CC(C)(C)[C@@H]1CC[C@H]1Oc1ccccc1, C14H20O

Vibrational wavenumbers, cm⁻¹: 30, 34, 51, 116, 122, 158, 218, 228, 237, 262, 277, 288, 319, 342, 363, 390, 420, 447, 491, 517, 545, 598, 608, 629, 703, 760, 765, 795, 831, 847, 857, 898, 938, 946, 951, 954, 960, 976, 995, 1005, 1015, 1019, 1044, 1054, 1074, 1100, 1112, 1129, 1138, 1170, 1191, 1217, 1231, 1250, 1258, 1264, 1277, 1284, 1293, 1312, 1330, 1358, 1371, 1401, 1404, 1412, 1431, 1483, 1488, 1490, 1491, 1492, 1508, 1511, 1515, 1524, 1532, 1636, 1652, 3021, 3025, 3029, 3035, 3045, 3070, 3075, 3098, 3098, 3100, 3104, 3108, 3110, 3126, 3140, 3183, 3190, 3204, 3211, 3221
Zero-point energy: 193.7 kcal/mol
Entropy at 298.15 K (vibrations below 60 cm^-1 counted as 60): 502.1 J/(mol K)
Rotational constants (GHz): 1.344, 0.303, 0.279

35
CC(C)(C)[C@@H]1CC[C@H]1Oc1ccccc1
H 2.80 1.86 1.44
C -0.35 0.35 -0.35
C -0.27 -1.76 2.06
C -1.45 -1.61 1.10
H 1.01 1.01 -2.36
H -3.41 0.75 -0.15
C 4.00 2.32 -0.29
H 0.67 -1.57 1.55
H 0.02 -0.43 -1.02
C 1.78 1.38 -0.38
H -2.13 -2.56 -0.74
H -2.77 -2.86 2.27
H -1.52 0.51 1.42
H -2.72 -0.49 -1.21
C -2.76 -1.85 1.85
C 2.99 1.83 -2.41
C -2.48 0.30 -0.50
H -1.32 1.38 -2.12
H -0.35 -1.05 2.89
H -3.62 -1.76 1.18
H -1.42 2.22 -0.55
H 3.03 1.82 -3.49
H -0.37 -2.53 -0.56
H 4.95 2.67 -2.19
C 1.84 1.37 -1.77
C -1.32 -2.64 -0.02
H -2.88 -1.14 2.66
C 4.07 2.31 -1.69
C -1.46 -0.17 0.57
H 4.83 2.69 0.29
H -0.24 -2.77 2.48
C -1.39 1.25 -1.05
C 2.87 1.86 0.36
H -1.34 -3.64 0.40
O 0.72 0.94 0.35

### CC(C)(C)[C@@H]1CC[C@H]1c1ccc(Cl)cc1, C14H19Cl

Vibrational wavenumbers, cm⁻¹: 31, 37, 45, 99, 135, 172, 207, 224, 255, 257, 274, 285, 305, 329, 345, 371, 395, 416, 457, 476, 514, 536, 569, 642, 690, 724, 755, 795, 832, 840, 850, 915, 940, 948, 950, 958, 962, 968, 981, 998, 1010, 1034, 1050, 1062, 1098, 1112, 1121, 1130, 1197, 1209, 1221, 1235, 1252, 1258, 1261, 1269, 1280, 1308, 1309, 1324, 1367, 1396, 1400, 1403, 1429, 1443, 1485, 1488, 1490, 1492, 1508, 1511, 1514, 1523, 1532, 1619, 1646, 3017, 3021, 3023, 3032, 3058, 3064, 3066, 3097, 3099, 3100, 3102, 3105, 3111, 3117, 3131, 3173, 3176, 3209, 3210
Zero-point energy: 185.0 kcal/mol
Entropy at 298.15 K (vibrations below 60 cm^-1 counted as 60): 509.1 J/(mol K)
Rotational constants (GHz): 1.147, 0.250, 0.234

34
CC(C)(C)[C@@H]1CC[C@H]1c1ccc(Cl)cc1
H 1.73 -1.27 2.63
H 1.95 -1.66 0.92
C 1.64 1.46 2.38
H -2.20 1.23 -0.82
C -1.46 0.14 -3.92
H -2.62 1.79 -3.18
H 1.23 1.13 3.34
H -0.54 1.21 0.86
C -1.90 -0.95 1.20
H -0.12 -1.74 0.25
H -1.42 0.35 2.99
C -0.99 -0.50 -1.24
H 3.16 -0.71 1.77
H 3.03 1.10 0.05
H -2.70 -0.26 0.93
C 2.09 -0.88 1.68
H -2.32 -1.94 1.36
C -2.01 0.93 -2.92
H -0.45 -1.12 2.82
H 1.48 1.85 -0.34
C -0.68 -0.97 -3.60
C -0.46 -1.27 -2.27
C -0.12 0.25 1.14
Cl -1.75 0.53 -5.58
H 0.15 -2.13 -2.02
C -0.73 -0.83 0.20
H -0.27 -1.57 -4.39
C -1.77 0.61 -1.59
H 1.80 0.19 -0.83
H 1.18 2.41 2.12
C 1.39 0.42 1.29
C 1.96 0.92 -0.04
H 2.71 1.63 2.51
C -0.98 -0.34 2.28

### CC(C)(C)[C@@H]1CC[C@@H]1c1ccccc1, C14H20

Vibrational wavenumbers, cm⁻¹: 54, 70, 76, 137, 181, 225, 232, 247, 265, 281, 295, 316, 363, 372, 392, 416, 457, 494, 538, 579, 627, 666, 714, 737, 756, 788, 829, 860, 902, 932, 946, 948, 954, 958, 972, 986, 989, 1004, 1018, 1019, 1050, 1055, 1069, 1076, 1101, 1115, 1172, 1186, 1204, 1223, 1234, 1251, 1257, 1268, 1269, 1282, 1312, 1326, 1353, 1381, 1395, 1397, 1402, 1429, 1485, 1485, 1490, 1491, 1492, 1509, 1511, 1514, 1524, 1534, 1628, 1652, 3010, 3020, 3023, 3032, 3063, 3064, 3073, 3093, 3095, 3099, 3102, 3110, 3114, 3128, 3133, 3167, 3180, 3189, 3198, 3207
Zero-point energy: 191.3 kcal/mol
Entropy at 298.15 K (vibrations below 60 cm^-1 counted as 60): 474.4 J/(mol K)
Rotational constants (GHz): 1.102, 0.527, 0.455

34
CC(C)(C)[C@@H]1CC[C@@H]1c1ccccc1
H -0.44 -2.37 0.94
C 0.17 0.81 -1.52
H -1.59 0.38 -0.31
H -1.89 1.57 3.54
C -1.24 0.27 -1.34
H -1.92 0.83 -1.98
C -0.75 -1.50 1.50
H -0.20 1.36 -3.59
C 2.02 -1.60 0.40
C 1.34 -0.25 0.75
H 1.51 1.16 -3.20
H -3.32 -0.45 3.45
H 0.47 -2.02 -1.09
C -1.58 0.71 2.97
H -0.48 2.87 -1.60
C 0.51 0.76 -3.02
H -2.57 -2.43 2.16
H 0.48 -0.26 -3.39
H 1.76 -2.46 1.01
C 0.23 2.26 -1.04
H -0.02 2.33 0.02
C 1.26 0.00 -0.80
H 1.98 0.47 1.27
H 1.23 2.68 -1.19
H 2.21 0.48 -1.06
C -1.96 -1.53 2.19
H 2.05 -1.83 -1.86
C 1.43 -1.51 -1.02
C -2.38 -0.43 2.92
H 0.25 1.62 2.32
C -0.38 0.74 2.28
H 3.10 -1.49 0.38
H -1.32 -0.78 -1.61
C 0.05 -0.36 1.52

### CC(C)(C)[C@@H]1CC[C@H]1c1ccccc1, C14H20

Vibrational wavenumbers, cm⁻¹: 34, 38, 60, 124, 172, 194, 226, 249, 263, 278, 290, 317, 340, 369, 383, 411, 467, 490, 536, 562, 627, 637, 710, 736, 768, 794, 844, 857, 912, 924, 943, 948, 952, 957, 968, 987, 998, 1004, 1010, 1019, 1048, 1052, 1064, 1086, 1107, 1126, 1172, 1199, 1211, 1220, 1237, 1252, 1259, 1260, 1269, 1281, 1309, 1320, 1350, 1374, 1399, 1401, 1406, 1429, 1484, 1487, 1489, 1490, 1492, 1508, 1511, 1514, 1523, 1534, 1631, 1653, 3016, 3020, 3022, 3031, 3058, 3064, 3065, 3095, 3098, 3098, 3102, 3104, 3110, 3117, 3130, 3166, 3170, 3184, 3193, 3206
Zero-point energy: 191.0 kcal/mol
Entropy at 298.15 K (vibrations below 60 cm^-1 counted as 60): 482.2 J/(mol K)
Rotational constants (GHz): 1.222, 0.433, 0.393

34
CC(C)(C)[C@@H]1CC[C@H]1c1ccccc1
C 2.44 0.73 -0.76
C -1.84 -1.03 -1.34
H -0.49 2.40 -0.98
H 0.74 -1.17 -1.06
C 3.30 1.82 -0.60
H -0.50 -0.81 -3.17
H -0.05 -0.81 3.13
C -0.12 -0.32 2.15
C -1.08 -0.43 -0.14
H 3.46 3.95 -0.44
C -0.83 -0.31 -2.26
C -0.97 -1.17 1.20
H -0.56 0.66 2.29
C 0.16 -0.25 -1.07
C 2.79 3.11 -0.57
H -1.18 0.69 -2.52
H -0.30 -3.04 2.02
C -2.37 -1.33 1.77
C 0.57 2.22 -0.88
H -2.34 -1.82 2.74
H -1.71 -2.11 -1.40
H 0.70 -2.48 0.69
C 1.07 0.92 -0.90
H 1.02 4.31 -0.69
H 4.37 1.65 -0.49
H -2.89 -0.80 -1.45
H -2.85 -0.36 1.90
C -0.33 -2.54 1.05
H 0.89 -0.19 1.76
H -1.49 0.56 0.06
H 2.85 -0.27 -0.78
H -3.00 -1.93 1.11
H -0.89 -3.18 0.36
C 1.42 3.31 -0.71

### CC(C)C1CCC1, C7H14

Vibrational wavenumbers, cm⁻¹: 95, 140, 176, 230, 252, 312, 342, 435, 462, 614, 754, 789, 888, 909, 929, 938, 954, 968, 975, 1016, 1045, 1108, 1160, 1195, 1205, 1220, 1255, 1257, 1262, 1274, 1292, 1322, 1358, 1403, 1405, 1419, 1482, 1490, 1494, 1498, 1510, 1516, 1518, 2999, 3024, 3024, 3028, 3047, 3051, 3067, 3095, 3100, 3107, 3109, 3111, 3114, 3130
Zero-point energy: 122.8 kcal/mol
Entropy at 298.15 K (vibrations below 60 cm^-1 counted as 60): 361.1 J/(mol K)
Rotational constants (GHz): 4.691, 1.815, 1.416

21
CC(C)C1CCC1
C 1.44 0.54 -1.55
C -0.61 -1.59 -0.40
H 1.48 -0.46 -1.96
H -1.16 0.50 -0.68
H -2.68 -1.51 0.31
H -1.79 0.34 1.73
C -0.46 -0.09 -0.07
H -0.33 -0.61 2.05
C 0.88 1.96 0.44
C 0.91 0.55 -0.13
C -1.68 -1.68 0.71
H 1.87 2.41 0.44
H 2.45 0.97 -1.60
H 0.22 2.60 -0.15
C -1.10 -0.39 1.31
H -1.70 -2.57 1.33
H -0.90 -1.87 -1.41
H 1.58 -0.06 0.49
H 0.51 1.97 1.47
H 0.79 1.15 -2.20
H 0.29 -2.13 -0.12